Conformers, computed (gas phase, atoms numbered as in the SMILES, hydrogens last, machine-learned potential, ±0.4 kJ/mol)

ClC[C@H]1C=C[C@H](c2ccccc2)C=C1:

conformer  shape                                energy above the lowest (kJ/mol)
1          Cl1-C2-C3-C4 65°; C5-C6-C7-C8 120°   0.00
2          Cl1-C2-C3-C4 -63°; C5-C6-C7-C8 -62°  2.56

CC(C)c1cc(CO)cc(-c2ccccc2)n1:

conformer  shape                                                                       energy above the lowest (kJ/mol)
1          C1-C2-C4-C5 120°; C5-C6-C7-O8 173°; C6-C7-O8-H28 177°; C9-C10-C11-C12 23°   0.00
2          C1-C2-C4-C5 116°; C5-C6-C7-O8 -6°; C6-C7-O8-H28 178°; C9-C10-C11-C12 -24°   0.67
3          C1-C2-C4-C5 61°; C5-C6-C7-O8 152°; C6-C7-O8-H28 -62°; C9-C10-C11-C12 160°   1.94
4          C1-C2-C4-C5 -61°; C5-C6-C7-O8 -6°; C6-C7-O8-H28 177°; C9-C10-C11-C12 -155°  3.83
5          C1-C2-C4-C5 61°; C5-C6-C7-O8 179°; C6-C7-O8-H28 179°; C9-C10-C11-C12 -23°   4.15

CSc1nsc(C#N)n1:

conformer  shape             energy above the lowest (kJ/mol)
1          C1-S2-C3-N4 1°    0.00
2          C1-S2-C3-N4 179°  4.23

12
CSc1nsc(C#N)n1 conformer 1, 0.00 kJ/mol
C 2.625 0.285 0.531
S 1.329 1.393 -0.042
C -0.006 0.283 -0.068
N 0.094 -0.984 0.285
S -1.386 -1.675 0.117
C -2.079 -0.207 -0.427
C -3.456 -0.082 -0.783
N -4.579 -0.037 -1.057
N -1.216 0.775 -0.480
H 2.770 -0.527 -0.175
H 2.379 -0.114 1.510
H 3.525 0.891 0.590

12
CSc1nsc(C#N)n1 conformer 2, 4.23 kJ/mol
C -1.014 1.871 1.051
S -2.083 0.604 0.346
C -0.888 -0.501 -0.269
N -1.288 -1.612 -0.864
S 0.037 -2.441 -1.337
C 1.090 -1.253 -0.711
C 2.512 -1.346 -0.784
N 3.661 -1.464 -0.865
N 0.451 -0.250 -0.156
H -1.690 2.606 1.482
H -0.381 1.452 1.825
H -0.407 2.335 0.281

O=C(Oc1cccc2c1CCC2)N1C[C@@H]2CCCC[C@H]2C1:

conformer  shape                                                                                                 energy above the lowest (kJ/mol)
1          O1-C2-O3-C4 3°; C2-O3-C4-C5 -118°; O1-C2-N13-C14 7°; C14 on C15 equatorial; C21 on C20 equatorial     0.00
2          O1-C2-O3-C4 5°; C2-O3-C4-C5 -115°; O1-C2-N13-C14 -178°; C14 on C15 equatorial; C21 on C20 equatorial  1.64
3          O1-C2-O3-C4 1°; C2-O3-C4-C5 112°; O1-C2-N13-C14 -176°; C14 on C15 equatorial; C21 on C20 equatorial   1.89
4          O1-C2-O3-C4 3°; C2-O3-C4-C5 57°; O1-C2-N13-C14 177°; C14 on C15 equatorial; C21 on C20 equatorial     4.34
5          O1-C2-O3-C4 -96°; C2-O3-C4-C5 11°; O1-C2-N13-C14 4°; C14 on C15 equatorial; C21 on C20 equatorial     20.97

O=C(Oc1cccc2c1CCC2)N1C[C@H]2CCCC[C@H]2C1:

conformer  shape                                                                                            energy above the lowest (kJ/mol)
1          O1-C2-O3-C4 3°; C2-O3-C4-C5 -117°; O1-C2-N13-C14 -177°; C14 on C15 axial; C21 on C20 equatorial  0.00
2          O1-C2-O3-C4 3°; C2-O3-C4-C5 -116°; O1-C2-N13-C14 6°; C14 on C15 equatorial; C21 on C20 axial     0.15
3          O1-C2-O3-C4 5°; C2-O3-C4-C5 -120°; O1-C2-N13-C14 -2°; C14 on C15 axial; C21 on C20 equatorial    0.42
4          O1-C2-O3-C4 -2°; C2-O3-C4-C5 113°; O1-C2-N13-C14 -177°; C14 on C15 axial; C21 on C20 equatorial  1.63
5          O1-C2-O3-C4 0°; C2-O3-C4-C5 59°; O1-C2-N13-C14 0°; C14 on C15 axial; C21 on C20 equatorial       4.90

C#CCC[C@@H](O)C(O)O:

conformer  shape                                                                                                                         energy above the lowest (kJ/mol)
1          C2-C3-C4-C5 65°; C3-C4-C5-O6 63°; C4-C5-O6-H16 65°; C4-C5-C7-O8 179°; C5-C7-O8-H18 39°; hydrogen bond O8-H···O6 2.24 Å        0.00
2          C2-C3-C4-C5 178°; C3-C4-C5-O6 63°; C4-C5-O6-H16 -177°; C4-C5-C7-O8 -63°; C5-C7-O8-H18 -42°; hydrogen bond O8-H···O6 2.26 Å    0.47
3          C2-C3-C4-C5 -55°; C3-C4-C5-O6 -175°; C4-C5-O6-H16 -178°; C4-C5-C7-O8 -180°; C5-C7-O8-H18 171°                                 1.72
4          C2-C3-C4-C5 65°; C3-C4-C5-O6 64°; C4-C5-O6-H16 173°; C4-C5-C7-O8 64°; C5-C7-O8-H18 57°                                        4.67
5          C2-C3-C4-C5 -174°; C3-C4-C5-O6 178°; C4-C5-O6-H16 -179°; C4-C5-C7-O8 179°; C5-C7-O8-H18 170°; hydrogen bond O9-H···O6 2.29 Å  5.28

19
C#CCC[C@@H](O)C(O)O conformer 1, 0.00 kJ/mol
C -1.321 -2.107 -2.439
C -0.963 -2.065 -1.288
C -0.501 -1.974 0.096
C 0.504 -0.837 0.296
C -0.122 0.525 0.067
O -1.152 0.804 1.008
C 0.893 1.656 0.126
O 0.288 2.889 -0.107
O 1.461 1.602 1.421
H -1.647 -2.156 -3.448
H -0.045 -2.922 0.381
H -1.359 -1.816 0.749
H 0.904 -0.877 1.310
H 1.344 -0.966 -0.390
H -0.601 0.555 -0.912
H -0.722 0.861 1.869
H 1.664 1.540 -0.637
H -0.562 2.862 0.347
H 1.938 2.424 1.552

19
C#CCC[C@@H](O)C(O)O conformer 2, 0.47 kJ/mol
C 3.239 2.226 1.191
C 2.106 1.981 0.859
C 0.741 1.644 0.463
C 0.546 0.135 0.312
C -0.877 -0.210 -0.059
O -1.157 0.373 -1.327
C -1.101 -1.711 -0.168
O -0.337 -2.279 -1.186
O -2.484 -1.861 -0.419
H 4.234 2.455 1.482
H 0.046 2.033 1.210
H 0.502 2.136 -0.479
H 0.798 -0.362 1.250
H 1.222 -0.250 -0.451
H -1.568 0.179 0.695
H -2.079 0.179 -1.522
H -0.817 -2.224 0.752
H -0.385 -1.669 -1.932
H -2.630 -2.776 -0.670

19
C#CCC[C@@H](O)C(O)O conformer 3, 1.72 kJ/mol
C -1.796 1.674 2.087
C -0.817 0.979 1.973
C 0.370 0.143 1.798
C 1.127 0.441 0.501
C 0.275 0.352 -0.748
O 1.155 0.539 -1.851
C -0.415 -0.993 -0.921
O -1.139 -0.881 -2.129
O 0.503 -2.044 -0.974
H -2.657 2.285 2.199
H 0.076 -0.907 1.827
H 1.040 0.299 2.643
H 1.954 -0.262 0.408
H 1.549 1.445 0.542
H -0.497 1.125 -0.735
H 0.610 0.515 -2.643
H -1.089 -1.214 -0.093
H -1.471 -1.756 -2.345
H 1.223 -1.741 -1.540

19
C#CCC[C@@H](O)C(O)O conformer 4, 4.67 kJ/mol
C 1.393 -2.568 -1.618
C 0.624 -2.341 -0.718
C -0.289 -2.032 0.382
C -0.069 -0.623 0.938
C -0.402 0.446 -0.077
O -1.787 0.355 -0.356
C -0.060 1.839 0.426
O 1.310 2.009 0.645
O -0.542 2.725 -0.558
H 2.064 -2.787 -2.410
H -0.145 -2.765 1.176
H -1.317 -2.126 0.034
H 0.966 -0.506 1.257
H -0.712 -0.482 1.808
H 0.182 0.281 -0.994
H -2.010 1.109 -0.907
H -0.539 2.030 1.389
H 1.763 1.813 -0.180
H -0.430 3.622 -0.237